Reaction energies (computed, isolated molecules, 298.15 K, from a machine-learned potential, ±2 kJ/mol)

reaction: heat of reaction (kJ/mol); ΔG (kJ/mol)
CC(C)CC=CN + hydrogen bromide, Br → CC(C)CC(Br)CN: -59.0; -13.1
CC(C)CC=CN + bromine, BrBr → CC(C)CC(Br)C(N)Br: -125.4; -75.2